Calculated bond dissociation enthalpies (isolated molecules, 298.15 K, ±0.5 kcal/mol)

CC(C)(C)c1cc([N+](=O)[O-])[nH]n1:

bond	radicals formed	bond dissociation enthalpy (kcal/mol)
C-C	methyl radical ([CH3]) + C[C](C)c1cc([N+](=O)[O-])[nH]n1	77.6
C-C	tert-butyl radical (C[C](C)C) + O=[N+]([O-])c1c[c]n[nH]1	107.5
C-H	[CH2]C(C)(C)c1cc([N+](=O)[O-])[nH]n1 + hydrogen atom ([H])	102.7
C-H	CC(C)(C)c1[c]c([N+](=O)[O-])[nH]n1 + hydrogen atom ([H])	121.8
N-H	CC(C)(C)C1=N[N]C([N+](=O)[O-])=C1 + hydrogen atom ([H])	108.4
C-N	CC(C)(C)c1c[c][nH]n1 + O=[N+][O-]	76.6

CC(C)c1cc(-c2ccccc2)[nH]n1:

bond	radicals formed	bond dissociation enthalpy (kcal/mol)
C-C	methyl radical ([CH3]) + C[CH]c1cc(-c2ccccc2)[nH]n1	78.6
C-C	isopropyl radical (C[CH]C) + [c]1cc(-c2ccccc2)[nH]n1	107.1
C-C	CC(C)c1c[c][nH]n1 + phenyl radical ([c]1ccccc1)	125.3
C-H	[CH2]C(C)c1cc(-c2ccccc2)[nH]n1 + hydrogen atom ([H])	102.0
C-H	C[C](C)c1cc(-c2ccccc2)[nH]n1 + hydrogen atom ([H])	87.3
C-H	CC(C)c1[c]c(-c2ccccc2)[nH]n1 + hydrogen atom ([H])	119.8
C-H	CC(C)c1cc(-c2[c]cccc2)[nH]n1 + hydrogen atom ([H])	112.2
C-H	CC(C)c1cc(-c2c[c]ccc2)[nH]n1 + hydrogen atom ([H])	112.7
C-H	CC(C)c1cc(-c2cc[c]cc2)[nH]n1 + hydrogen atom ([H])	113.1
N-H	CC(C)C1=N[N]C(c2ccccc2)=C1 + hydrogen atom ([H])	98.1

CC(C)c1cc(Br)n[nH]1:

bond	radicals formed	bond dissociation enthalpy (kcal/mol)
C-C	methyl radical ([CH3]) + C[CH]c1cc(Br)n[nH]1	76.9
C-C	isopropyl radical (C[CH]C) + Brc1c[c][nH]n1	109.1
C-Br	CC(C)c1c[c]n[nH]1 + bromine atom ([Br])	84.8
C-H	[CH2]C(C)c1cc(Br)n[nH]1 + hydrogen atom ([H])	101.6
C-H	C[C](C)c1cc(Br)n[nH]1 + hydrogen atom ([H])	85.6
C-H	CC(C)c1[c]c(Br)n[nH]1 + hydrogen atom ([H])	121.6
N-H	CC(C)C1=CC(Br)=N[N]1 + hydrogen atom ([H])	102.4

CC(C)c1cc(C#N)[nH]n1:

bond	radicals formed	bond dissociation enthalpy (kcal/mol)
C-C	methyl radical ([CH3]) + C[CH]c1cc(C#N)[nH]n1	79.0
C-C	isopropyl radical (C[CH]C) + N#Cc1c[c]n[nH]1	108.5
C-C	CC(C)c1c[c][nH]n1 + [C]#N	138.2
C-H	[CH2]C(C)c1cc(C#N)[nH]n1 + hydrogen atom ([H])	102.0
C-H	C[C](C)c1cc(C#N)[nH]n1 + hydrogen atom ([H])	87.5
C-H	CC(C)c1[c]c(C#N)[nH]n1 + hydrogen atom ([H])	121.2
N-H	CC(C)C1=N[N]C(C#N)=C1 + hydrogen atom ([H])	105.3

CC(C)c1cc(C#N)n[nH]1:

bond	radicals formed	bond dissociation enthalpy (kcal/mol)
C-C	methyl radical ([CH3]) + C[CH]c1cc(C#N)n[nH]1	77.2
C-C	isopropyl radical (C[CH]C) + N#Cc1c[c][nH]n1	110.2
C-C	CC(C)c1c[c]n[nH]1 + [C]#N	137.1
C-H	[CH2]C(C)c1cc(C#N)n[nH]1 + hydrogen atom ([H])	101.6
C-H	C[C](C)c1cc(C#N)n[nH]1 + hydrogen atom ([H])	85.9
C-H	CC(C)c1[c]c(C#N)n[nH]1 + hydrogen atom ([H])	121.7
N-H	CC(C)C1=CC(C#N)=N[N]1 + hydrogen atom ([H])	105.8

CC(C)c1cc(C(=O)O)[nH]n1:

bond	radicals formed	bond dissociation enthalpy (kcal/mol)
C-C	methyl radical ([CH3]) + C[CH]c1cc(C(=O)O)[nH]n1	78.9
C-C	isopropyl radical (C[CH]C) + O=C(O)c1c[c]n[nH]1	107.9
C-C	CC(C)c1c[c][nH]n1 + O=[C]O	113.8
C-O	CC(C)c1cc([C]=O)[nH]n1 + hydroxyl radical ([OH])	110.5
C-H	[CH2]C(C)c1cc(C(=O)O)[nH]n1 + hydrogen atom ([H])	101.9
C-H	C[C](C)c1cc(C(=O)O)[nH]n1 + hydrogen atom ([H])	87.4
C-H	CC(C)c1[c]c(C(=O)O)[nH]n1 + hydrogen atom ([H])	120.9
O-H	CC(C)c1cc(C([O])=O)[nH]n1 + hydrogen atom ([H])	111.8
N-H	CC(C)C1=N[N]C(C(=O)O)=C1 + hydrogen atom ([H])	109.5

CC(C)c1cc(C(=O)O)n[nH]1:

bond	radicals formed	bond dissociation enthalpy (kcal/mol)
C-C	methyl radical ([CH3]) + C[CH]c1cc(C(=O)O)n[nH]1	77.2
C-C	isopropyl radical (C[CH]C) + O=C(O)c1c[c][nH]n1	110.1
C-C	CC(C)c1c[c]n[nH]1 + O=[C]O	110.9
C-O	CC(C)c1cc([C]=O)n[nH]1 + hydroxyl radical ([OH])	109.8
C-H	[CH2]C(C)c1cc(C(=O)O)n[nH]1 + hydrogen atom ([H])	101.6
C-H	C[C](C)c1cc(C(=O)O)n[nH]1 + hydrogen atom ([H])	85.8
C-H	CC(C)c1[c]c(C(=O)O)n[nH]1 + hydrogen atom ([H])	122.2
O-H	CC(C)c1cc(C([O])=O)n[nH]1 + hydrogen atom ([H])	110.4
N-H	CC(C)C1=CC(C(=O)O)=N[N]1 + hydrogen atom ([H])	106.9

CC(C)c1cc(C(C)(C)C)[nH]n1:

bond	radicals formed	bond dissociation enthalpy (kcal/mol)
C-C	methyl radical ([CH3]) + C[CH]c1cc(C(C)(C)C)[nH]n1	78.4
C-C	isopropyl radical (C[CH]C) + CC(C)(C)c1c[c]n[nH]1	106.7
C-C	CC(C)c1c[c][nH]n1 + tert-butyl radical (C[C](C)C)	107.0
C-C	C[C](C)c1cc(C(C)C)n[nH]1 + methyl radical ([CH3])	76.0
C-H	[CH2]C(C)c1cc(C(C)(C)C)[nH]n1 + hydrogen atom ([H])	101.8
C-H	C[C](C)c1cc(C(C)(C)C)[nH]n1 + hydrogen atom ([H])	87.1
C-H	CC(C)c1[c]c(C(C)(C)C)[nH]n1 + hydrogen atom ([H])	119.5
C-H	[CH2]C(C)(C)c1cc(C(C)C)n[nH]1 + hydrogen atom ([H])	102.0
N-H	CC(C)C1=N[N]C(C(C)(C)C)=C1 + hydrogen atom ([H])	101.9